Conformers, computed (isolated molecules, atoms numbered as in the SMILES, hydrogens last, from a machine-learned potential, ±0.1 kcal/mol):

C=C[SiH2]OCOC:

conformer: shape | energy above the lowest (kcal/mol)
1: C1-C2-Si3-O4 113°; C2-Si3-O4-C5 79°; Si3-O4-C5-O6 -60°; O4-C5-O6-C7 -69° | 0.00
2: C1-C2-Si3-O4 -5°; C2-Si3-O4-C5 160°; Si3-O4-C5-O6 56°; O4-C5-O6-C7 68° | 0.63
3: C1-C2-Si3-O4 -121°; C2-Si3-O4-C5 162°; Si3-O4-C5-O6 54°; O4-C5-O6-C7 69° | 0.90
4: C1-C2-Si3-O4 -54°; C2-Si3-O4-C5 92°; Si3-O4-C5-O6 -74°; O4-C5-O6-C7 -67° | 1.55

O=C(O)COC(=O)CBr:

1: O1-C2-O3-H10 -1°; O1-C2-C4-O5 4°; C2-C4-O5-C6 75°; C4-O5-C6-O7 2°; O5-C6-C8-Br9 -78° | 0.00
2: O1-C2-O3-H10 0°; O1-C2-C4-O5 5°; C2-C4-O5-C6 73°; C4-O5-C6-O7 4°; O5-C6-C8-Br9 78° | 0.82
3: O1-C2-O3-H10 -2°; O1-C2-C4-O5 171°; C2-C4-O5-C6 -71°; C4-O5-C6-O7 -2°; O5-C6-C8-Br9 -80° | 1.28
4: O1-C2-O3-H10 3°; O1-C2-C4-O5 -169°; C2-C4-O5-C6 69°; C4-O5-C6-O7 2°; O5-C6-C8-Br9 -177° | 1.63

CCC(=C=O)Oc1ccccc1:

1: C1-C2-C3-C4 -117°; C2-C3-O6-C7 77°; C3-O6-C7-C8 -165° | 0.00
2: C1-C2-C3-C4 -116°; C2-C3-O6-C7 80°; C3-O6-C7-C8 -168° | 0.00
3: C1-C2-C3-C4 -123°; C2-C3-O6-C7 -98°; C3-O6-C7-C8 168° | 0.61

O=C(/C=C/[C@H](O)c1ccncc1)[N+](=O)[O-]:

1: O1-C2-C3-C4 1°; C3-C4-C5-O6 4°; C4-C5-O6-H19 -176°; C4-C5-C7-C8 -106°; O1-C2-N13-O14 -171° | 0.00
2: O1-C2-C3-C4 178°; C3-C4-C5-O6 1°; C4-C5-O6-H19 -178°; C4-C5-C7-C8 -102°; O1-C2-N13-O14 -95° | 0.52
3: O1-C2-C3-C4 -1°; C3-C4-C5-O6 -126°; C4-C5-O6-H19 63°; C4-C5-C7-C8 108°; O1-C2-N13-O14 -2° | 1.01
4: O1-C2-C3-C4 2°; C3-C4-C5-O6 -124°; C4-C5-O6-H19 61°; C4-C5-C7-C8 106°; O1-C2-N13-O14 -175° | 1.03
5: O1-C2-C3-C4 -1°; C3-C4-C5-O6 139°; C4-C5-O6-H19 176°; C4-C5-C7-C8 -100°; O1-C2-N13-O14 13° | 1.23

O=C(/C=C\[C@H](O)c1ccncc1)[N+](=O)[O-]:

1: O1-C2-C3-C4 -10°; C3-C4-C5-O6 -145°; C4-C5-O6-H19 -179°; C4-C5-C7-C8 -98°; O1-C2-N13-O14 -162° | 0.00
2: O1-C2-C3-C4 -10°; C3-C4-C5-O6 -145°; C4-C5-O6-H19 -179°; C4-C5-C7-C8 -104°; O1-C2-N13-O14 -4° | 0.01
3: O1-C2-C3-C4 17°; C3-C4-C5-O6 -76°; C4-C5-O6-H19 76°; C4-C5-C7-C8 -59°; O1-C2-N13-O14 180°; hydrogen bond O6-H···O1 2.13 Å | 0.62
4: O1-C2-C3-C4 -15°; C3-C4-C5-O6 -137°; C4-C5-O6-H19 71°; C4-C5-C7-C8 93°; O1-C2-N13-O14 -14° | 0.63

CC(=O)Nc1c(CC(=O)c2ccc(Cl)cc2)cccc1NC(F)F:

1: C1-C2-N4-C5 -179°; C2-N4-C5-C6 -131°; C5-C6-C7-C8 -77°; C6-C7-C8-O9 38°; C7-C8-C10-C11 -12°; hydrogen bond N4-H···O9 1.98 Å; hydrogen bond N21-H···O3 1.89 Å | 0.00
2: C1-C2-N4-C5 180°; C2-N4-C5-C6 -130°; C5-C6-C7-C8 -74°; C6-C7-C8-O9 25°; C7-C8-C10-C11 -11°; hydrogen bond N4-H···O9 2.02 Å; hydrogen bond N21-H···O3 1.91 Å | 0.01
3: C1-C2-N4-C5 169°; C2-N4-C5-C6 -125°; C5-C6-C7-C8 48°; C6-C7-C8-O9 -124°; C7-C8-C10-C11 8°; hydrogen bond N21-H···O3 1.86 Å | 1.78
4: C1-C2-N4-C5 175°; C2-N4-C5-C6 -129°; C5-C6-C7-C8 -79°; C6-C7-C8-O9 47°; C7-C8-C10-C11 -15°; hydrogen bond N4-H···O9 1.97 Å; hydrogen bond N21-H···O3 1.93 Å | 2.09
5: C1-C2-N4-C5 172°; C2-N4-C5-C6 72°; C5-C6-C7-C8 -162°; C6-C7-C8-O9 -107°; C7-C8-C10-C11 4° | 3.62